## Computed enthalpies of isomers of C13H18O2 (gas phase, 298.15 K, ±1 kJ/mol)

isomer,enthalpy above the lowest of these (kJ/mol)
CO/C=C\[C@](C)(CCO)c1ccccc1,5.4
CO/C=C/[C@](C)(CCO)c1ccccc1,0.0